# Vibrations (computed, gas phase, harmonic)

## N#C[C@H]1CS[C@](/N=N/[C@]2(C#N)CC[C@@H]3CC[C@H]32)(NO)C1, C13H17N5OS

Vibrational wavenumbers, cm⁻¹: 16, 39, 46, 71, 88, 94, 100, 120, 128, 158, 193, 205, 238, 265, 276, 285, 293, 340, 356, 365, 376, 418, 442, 457, 468, 487, 511, 520, 557, 588, 605, 642, 705, 720, 763, 780, 834, 837, 858, 871, 880, 897, 924, 933, 951, 961, 968, 982, 1008, 1026, 1043, 1053, 1062, 1072, 1106, 1111, 1122, 1142, 1166, 1174, 1204, 1225, 1234, 1239, 1250, 1259, 1262, 1266, 1272, 1305, 1310, 1322, 1329, 1347, 1366, 1378, 1398, 1414, 1478, 1485, 1489, 1495, 1503, 1506, 1509, 1598, 2292, 2293, 3014, 3034, 3060, 3072, 3077, 3077, 3080, 3083, 3089, 3118, 3140, 3141, 3145, 3146, 3151, 3472, 3829
Zero-point energy: 780 kJ/mol
Entropy at 298.15 K (vibrations below 60 cm^-1 counted as 60): 593.7 J/(mol K)
Rotational constants (GHz): 0.588, 0.173, 0.161

## N#C[C@H]1CS[C@](/N=N/[C@]2(C#N)CC[C@@H]3CC[C@@H]32)(NO)C1, C13H17N5OS

Vibrational wavenumbers, cm⁻¹: 12, 42, 50, 67, 78, 97, 104, 120, 126, 147, 159, 194, 227, 252, 272, 287, 337, 345, 364, 369, 390, 420, 435, 451, 459, 497, 518, 532, 539, 612, 614, 701, 725, 741, 762, 778, 830, 838, 865, 880, 884, 892, 897, 957, 964, 967, 976, 984, 990, 1000, 1038, 1050, 1056, 1068, 1082, 1100, 1109, 1152, 1166, 1178, 1193, 1224, 1235, 1239, 1254, 1261, 1263, 1273, 1276, 1292, 1306, 1320, 1329, 1348, 1354, 1364, 1366, 1379, 1481, 1485, 1493, 1494, 1498, 1503, 1510, 1606, 2286, 2293, 3057, 3059, 3063, 3076, 3080, 3086, 3087, 3103, 3107, 3116, 3120, 3127, 3141, 3144, 3145, 3478, 3826
Zero-point energy: 780 kJ/mol
Entropy at 298.15 K (vibrations below 60 cm^-1 counted as 60): 595.5 J/(mol K)
Rotational constants (GHz): 0.711, 0.164, 0.156

## N#C[C@H]1CS[C@](/N=N/[C@@]2(C#N)CC[C@@H]3CC[C@@H]32)(NO)C1, C13H17N5OS

Vibrational wavenumbers, cm⁻¹: 18, 41, 55, 75, 88, 95, 119, 120, 125, 147, 161, 194, 222, 266, 273, 275, 325, 349, 362, 370, 384, 418, 445, 452, 480, 506, 520, 544, 548, 587, 606, 665, 733, 743, 763, 781, 827, 837, 861, 879, 883, 897, 914, 942, 965, 966, 973, 981, 999, 1008, 1024, 1049, 1055, 1070, 1078, 1091, 1108, 1161, 1170, 1190, 1204, 1212, 1230, 1239, 1248, 1262, 1265, 1272, 1274, 1293, 1311, 1318, 1324, 1347, 1351, 1360, 1367, 1378, 1483, 1485, 1487, 1494, 1499, 1503, 1508, 1601, 2293, 2294, 3059, 3060, 3063, 3072, 3076, 3079, 3088, 3104, 3107, 3118, 3123, 3124, 3137, 3141, 3144, 3470, 3828
Zero-point energy: 780 kJ/mol
Entropy at 298.15 K (vibrations below 60 cm^-1 counted as 60): 592.7 J/(mol K)
Rotational constants (GHz): 0.582, 0.187, 0.170

## N#C[C@H]1CS[C@H]2CC[C@]2(CC[C@@H](CCO)c2nnon2)C1, C14H20N4O2S

Vibrational wavenumbers, cm⁻¹: 21, 24, 39, 49, 57, 74, 100, 121, 130, 151, 171, 199, 220, 237, 241, 258, 277, 307, 316, 328, 350, 375, 408, 420, 445, 482, 502, 568, 583, 595, 654, 664, 670, 703, 708, 713, 761, 779, 798, 839, 866, 872, 888, 898, 916, 931, 940, 964, 979, 990, 1023, 1046, 1054, 1055, 1065, 1070, 1085, 1090, 1120, 1125, 1131, 1170, 1173, 1184, 1201, 1228, 1236, 1239, 1245, 1250, 1263, 1276, 1299, 1312, 1319, 1332, 1339, 1351, 1356, 1363, 1374, 1377, 1390, 1409, 1436, 1455, 1459, 1464, 1475, 1483, 1487, 1492, 1501, 1518, 1531, 1588, 2285, 3003, 3006, 3028, 3030, 3038, 3038, 3047, 3049, 3060, 3061, 3085, 3086, 3087, 3099, 3109, 3119, 3120, 3138, 3170, 3864
Zero-point energy: 888 kJ/mol
Entropy at 298.15 K (vibrations below 60 cm^-1 counted as 60): 613.8 J/(mol K)
Rotational constants (GHz): 0.421, 0.185, 0.170